Relaxed molecules, computed positions (Å). Atoms in no particular order

atom	x (Å)	y (Å)	z (Å)
C1	0.844	1.099	-0.920
H2	-1.303	-0.501	1.843
C3	1.590	-1.548	-0.426
O4	0.974	0.106	1.479
H5	0.537	-1.797	-0.532
O6	3.096	0.488	0.235
H7	2.071	-2.210	0.290
H8	1.368	1.036	-1.873
H9	-3.042	-0.197	1.644
O10	-0.473	0.683	-1.077
H11	-2.900	1.203	-0.953
H12	0.942	2.108	-0.511
S13	1.726	0.072	0.254
Si14	-1.737	1.029	-0.073
C15	-2.101	-0.361	1.121
H16	2.111	-1.575	-1.379
Cl17	-2.271	-1.895	0.202
H18	-1.428	2.262	0.677

Bonds of each atom but hydrogen, with their lengths:
C1: H8 1.089, O10 1.390, H12 1.093, S13 1.792
C3: H5 1.087, H7 1.087, S13 1.762, H16 1.086
O4: S13 1.438
O6: S13 1.432
O10: C1 1.390, Si14 1.651
S13: C1 1.792, C3 1.762, O4 1.438, O6 1.432
Si14: O10 1.651, H11 1.469, C15 1.868, H18 1.476
C15: H2 1.085, H9 1.089, Si14 1.868, Cl17 1.796
Cl17: C15 1.796

Double bonds: O4=S13, O6=S13

SMILES: CS(=O)(=O)CO[SiH2]CCl

Atoms in the order of the SMILES: C3, S13, O4, O6, C1, O10, Si14, C15, Cl17

---

atom	x (Å)	y (Å)	z (Å)
H1	-1.965	1.877	0.729
H2	2.875	-0.525	-0.608
H3	2.566	1.095	0.023
C4	2.140	0.280	-0.565
H5	0.165	-1.051	1.940
H6	1.967	0.643	-1.579
H7	-3.532	0.274	-0.204
C8	-0.093	0.985	0.132
H9	1.105	-2.081	-0.978
N10	-0.822	1.423	-1.066
C11	1.091	-0.708	1.475
H12	-0.058	-1.001	-1.761
H13	-2.243	-0.787	-0.753
H14	-2.603	-0.651	0.975
C15	-2.537	-0.103	0.034
H16	1.797	-1.539	1.470
H17	-0.507	-1.897	-0.301
C18	0.832	-0.217	0.052
H19	0.368	1.784	0.709
C20	0.300	-1.365	-0.800
H21	1.509	0.086	2.096
H22	-0.775	2.430	-1.165
C23	-1.577	1.048	0.144

Bonds of each atom but hydrogen, with their lengths:
C4: H2 1.091, H3 1.092, H6 1.091, C18 1.529
C8: N10 1.469, C18 1.519, H19 1.088, C23 1.485
N10: C8 1.469, H22 1.013, C23 1.475
C11: H5 1.091, H16 1.090, C18 1.527, H21 1.091
C15: H7 1.090, H13 1.083, H14 1.091, C23 1.503
C18: C4 1.529, C8 1.519, C11 1.527, C20 1.525
C20: H9 1.092, H12 1.088, H17 1.088, C18 1.525
C23: H1 1.086, C8 1.485, N10 1.475, C15 1.503

SMILES: C[C@@H]1N[C@@H]1C(C)(C)C

Atoms in the order of the SMILES: C15, C23, N10, C8, C18, C11, C20, C4